# Computed proton affinities of CN(C)c1ccc2ccc(CN)nc2c1 (gas phase, 298.15 K, machine-learned potential, ±3 kJ/mol)

ion formed: atom | proton affinity (kJ/mol)
- CN(C)c1ccc2ccc(CN)[nH+]c2c1: N | 1036
- CN(C)c1ccc2ccc(C[NH3+])nc2c1: N | 988
- C[NH+](C)c1ccc2ccc(CN)nc2c1: N | 948